**Fish of single atoms of Be and O, Be9O6, computed**

Start (Å):
O 4.92 -0.02 0.07
Be 3.44 0.86 0.02
Be 1.76 1.62 -0.05
O 0.27 2.37 0.02
Be -1.11 1.53 -0.04
O -2.38 0.37 0.11
O -3.76 -0.75 0.00
O -4.99 -1.76 -0.03
Be -4.87 -0.00 0.05
Be -5.01 1.66 0.09
Be -3.73 0.84 -0.14
Be -1.12 -1.39 -0.05
Be 0.26 -2.37 0.00
Be 1.90 -1.61 -0.06
O 3.53 -0.79 -0.09

Relaxed: Be9O6
Energy released: 17.5 eV, ±2%

Relaxed positions (Å):
O (3.30, -1.23, 1.03); Be (3.25, 0.02, 0.07); Be (2.06, 1.66, -0.22); O (0.82, 2.33, -0.39); Be (-0.52, 1.84, -0.40); O (-1.81, 1.20, -0.38); O (-3.33, -0.46, -0.31); O (-4.27, -1.48, 0.16); Be (-5.44, -0.62, 0.47); Be (-5.31, 1.42, 0.38); Be (-3.34, 1.17, -0.19); Be (-1.76, -0.43, -0.19); Be (0.01, -1.55, 0.10); Be (2.07, -1.88, 0.26); O (3.39, -1.43, -0.52)

Heated to 2200 K, 1.5 ps at each temperature: Be5O4, Be3O2 and Be


**House of single atoms of C and N, C9N6**

Start (Å):
C -3.24 0.05 -0.01
C -1.75 -0.02 0.03
C -0.24 0.02 -0.12
C 1.29 0.01 -0.03
N 3.21 1.14 0.03
C 3.21 2.54 0.05
N 3.24 4.23 -0.01
N 2.22 5.35 0.12
N 1.20 6.31 0.02
C 0.18 7.36 0.09
C -0.98 6.58 -0.04
C -1.94 5.56 0.01
N -3.08 4.42 -0.09
N -3.33 3.01 0.01
C -3.28 1.57 -0.03

Relaxed: C9N6
Energy released: 21.3 eV, ±2%

Relaxed positions (Å):
C -3.02 -0.42 0.03
C -3.74 -1.45 -0.07
C -4.48 -2.51 -0.18
C -5.21 -3.56 -0.29
N 5.72 8.18 -0.42
C 4.64 7.93 -0.10
N 3.36 7.79 0.35
N 2.86 6.70 -0.00
N 1.56 6.63 0.49
C 0.91 5.61 0.24
C 0.10 4.64 0.06
C -0.64 3.62 -0.09
N -1.43 2.73 -0.41
N -1.58 1.60 0.34
C -2.33 0.66 0.10

Heated to 2200 K, 1.5 ps at each temperature: C5N, C3N2, CN and N2


**Spider of single atoms of C and N, C19N20**

Start (Å):
N 1.63 -0.08 -0.06
C 0.93 1.19 -0.00
N -0.34 1.41 -0.04
C -1.35 0.62 -0.12
N -1.33 -0.67 0.02
C -0.47 -1.45 -0.04
N 0.93 -1.12 0.11
C 2.72 1.26 0.72
N 3.91 1.60 1.15
C 4.81 2.07 0.21
N 5.61 2.41 -0.92
C 1.18 2.67 0.71
N 1.60 3.94 1.28
C 1.90 4.82 0.12
N 2.28 5.75 -1.05
C -1.08 2.70 0.72
N -1.71 3.89 1.27
C -2.05 4.78 0.15
N -2.38 5.76 -1.00
C -2.79 1.07 0.80
N -3.95 1.52 1.26
C -4.80 1.88 0.03
N -5.68 2.30 -1.03
C -2.64 -1.07 0.69
N -3.90 -1.78 1.12
C -4.75 -2.01 0.14
N -5.78 -2.40 -1.10
C -1.10 -2.69 0.68
N -1.58 -3.89 1.19
C -1.96 -4.88 0.15
N -2.25 -5.75 -1.04
C 1.14 -2.72 0.78
N 1.71 -4.13 1.20
C 2.07 -4.77 0.04
N 2.44 -5.63 -1.04
C 2.70 -1.17 0.73
N 3.96 -1.52 1.26
C 4.81 -1.88 0.11
N 5.79 -2.27 -1.00

Relaxed: C11N12 and 4 C2N2
Energy released: 1429 kcal/mol, ±2%

Relaxed positions (Å):
N 0.43 -0.42 -1.06
C -0.00 0.59 -0.18
N -1.18 0.86 0.49
C -2.17 0.09 0.37
N -2.42 -1.09 -0.37
C -1.50 -1.83 -1.11
N -0.20 -1.44 -1.45
C 5.30 1.67 -0.28
N 6.05 2.41 -0.81
C 6.86 3.24 -1.43
N 7.59 3.96 -1.97
C 1.00 1.47 0.02
N 1.97 2.12 0.32
C 2.49 3.25 -0.17
N 3.05 4.20 -0.52
C -1.41 4.79 4.92
N -1.05 4.50 3.84
C -0.64 4.16 2.64
N -0.24 3.86 1.60
C -3.55 0.04 0.90
N -4.30 0.69 1.69
C -3.79 1.78 2.28
N -3.44 2.73 2.84
C -3.75 -1.20 0.09
N -4.75 -1.95 -0.09
C -4.72 -2.99 -0.93
N -4.78 -3.91 -1.63
C -1.76 -3.04 -1.61
N -1.81 -4.21 -1.93
C -2.23 -4.79 -3.06
N -2.52 -5.39 -4.01
C -0.33 -2.04 1.97
N 0.51 -2.40 2.71
C 1.46 -2.80 3.53
N 2.28 -3.16 4.25
C 3.04 -1.62 0.77
N 3.32 -1.23 -0.31
C 3.57 -0.76 -1.51
N 3.80 -0.34 -2.56


**Stick-man of single atoms of H, Na and O, Na6H6O7**

Start (Å):
O (1.69, -0.04, 0.01); Na (-0.78, 1.40, -0.04); O (-1.57, -0.10, -0.08); H (-0.78, -1.38, 0.04); Na (0.70, -1.40, 0.03); O (-0.05, -3.36, -0.08); H (0.14, -5.00, 0.09); Na (-0.04, -6.58, 0.01); O (-3.93, -1.25, 0.00); H (-2.56, -1.92, -0.02); Na (-1.23, -2.70, 0.09); O (2.57, -1.49, -0.01); H (3.78, -0.72, -0.03); Na (-2.81, -11.17, 0.02); O (-1.97, -9.73, -0.03); H (-1.15, -8.42, -0.06); Na (1.12, -8.60, 0.02); O (1.96, -9.70, 0.14); H (2.79, -10.94, 0.01)

Relaxed: Na6H6O7
Energy released: 4491 kJ/mol, ±2%

Heated to 2200 K, 1.5 ps at each temperature: Na4H4O5 and Na2H2O2


**Table of single atoms of C and N, C18N4**

Start (Å):
C -2.67 -1.72 -0.05
C -1.39 -1.74 -0.04
C 0.02 -1.85 0.06
C 1.21 -1.72 -0.07
C 2.51 -1.76 -0.09
C 2.63 -0.71 -0.07
C 2.75 0.50 0.05
C 2.57 1.74 -0.09
C 1.43 1.81 -0.02
C 0.19 1.78 -0.02
C -1.11 1.70 0.06
C -2.38 1.79 -0.14
C -2.70 0.76 0.02
C -2.61 -0.57 0.03
N -2.72 -1.78 -1.26
N -2.63 -1.75 -2.56
C -2.64 1.74 -1.36
C -2.69 1.73 -2.66
N 2.62 -1.84 -1.28
N 2.76 -1.78 -2.78
C 2.55 1.86 -1.34
C 2.62 1.75 -2.71

Relaxed: C18 and 2 N2 (nitrogen)
Energy released: 931 kcal/mol, ±2%


**Table of single atoms of S and Zn, Zn18S4**

Start (Å):
Zn -4.72 -3.06 -0.01
Zn -2.44 -3.16 -0.07
Zn -0.21 -3.20 0.09
Zn 2.07 -3.25 -0.13
Zn 4.22 -3.02 0.04
Zn 4.68 -1.31 -0.07
Zn 4.71 0.91 0.04
Zn 4.71 3.19 -0.02
Zn 2.43 3.23 -0.15
Zn 0.25 3.27 0.04
Zn -2.03 3.19 0.08
Zn -4.17 3.30 0.01
Zn -4.81 1.36 -0.00
Zn -4.66 -0.96 -0.07
S -4.66 -3.21 -2.45
S -4.73 -3.20 -4.72
Zn -4.84 3.07 -2.41
Zn -4.75 3.12 -4.82
S 4.66 -3.25 -2.35
S 4.72 -3.16 -4.81
Zn 4.70 3.20 -2.30
Zn 4.75 3.20 -4.64

Relaxed: Zn18S4
Energy released: 475 kcal/mol, ±2%

Relaxed positions (Å):
Zn -1.23 -0.82 1.10
Zn -1.07 1.76 -2.92
Zn -0.09 -0.55 -3.41
Zn 1.24 -2.55 -3.19
Zn 1.86 -1.13 1.38
Zn 2.67 -0.11 -3.20
Zn 2.96 -1.91 -0.70
Zn 2.47 0.64 -0.51
Zn 0.29 -0.30 3.12
Zn 1.44 1.45 1.67
Zn -1.06 1.65 2.10
Zn -3.14 1.64 0.80
Zn -3.72 1.23 -1.55
Zn -2.73 -0.45 -3.68
S -3.87 1.07 -4.88
S -3.19 2.51 -3.50
Zn -0.21 1.34 -0.46
Zn -1.96 -0.62 -1.32
S 3.38 -3.23 -2.55
S 4.19 -1.66 -3.72
Zn 0.36 -1.40 -0.83
Zn 1.29 1.71 -2.48

Heated to 2200 K, 1.5 ps at each temperature: Zn9S4, Zn2 and 7 Zn